# Calculated tautomeric equilibria (gas phase, 298.15 K, ±0.4 kcal/mol)

tautomer A: tautomer B | ΔH (A to B) (kcal/mol) | ΔG (A to B) (kcal/mol) | B at equilibrium (%)
CC(=O)c1cscc1N: C=C(O)c1cscc1N | 15.5 | 15.7 | <1
CC(C)c1cscc1S: CC(C)C1=CSCC1=S | 7.9 | 8.2 | <1
COc1cscc1S: COC1=CSCC1=S | 10.8 | 11.3 | <1
CSc1cscc1O: CSC1=CSCC1=O | 2.1 | 1.8 | 4